Enthalpies of homolysis of NCNC(=O)CCO (computed, gas phase, 298.15 K, ±0.5 kcal/mol)

bond	radicals formed	enthalpy of homolysis (kcal/mol)
N-H	NC[N]C(=O)CCO + [H]	108.7
O-H	NCNC(=O)CC[O] + [H]	107.2
N-H	[NH]CNC(=O)CCO + [H]	101.7
C-N	[NH]CN + O=[C]CCO	98.5
C-O	[CH2]CC(=O)NCN + [OH]	96.9
C-H	NCNC(=O)[CH]CO + [H]	96.0
C-H	NCNC(=O)C[CH]O + [H]	95.5
C-H	N[CH]NC(=O)CCO + [H]	93.6
C-N	[CH2]N + [NH]C(=O)CCO	93.5
C-C	NCN[C]=O + [CH2]CO	90.8
C-C	[CH2]C(=O)NCN + [CH2]O	86.0
C-N	[NH2] + [CH2]NC(=O)CCO	83.1